A relaxed molecule, calculated positions (Å). Atoms in no particular order

{"atoms": ["C", "H", "S", "H", "C", "C", "H", "H", "H", "O", "H", "H", "C", "C", "H", "C", "C", "H", "C", "C", "H", "C", "H", "O", "H", "C"],
 "positions": [[-0.177, -0.708, -0.126], [1.04, 4.571, -2.549], [-0.236, 2.604, -2.094], [1.491, 3.196, -3.613], [-0.628, -2.197, 1.706], [-1.619, -4.321, 1.399], [-0.081, -1.499, 3.651], [0.794, 0.671, 2.816], [-2.497, -3.939, 0.877], [-1.077, -3.345, 2.27], [-1.083, -2.629, -0.359], [-0.878, -4.654, 0.671], [1.328, 2.684, 0.311], [1.159, 2.133, -1.071], [1.675, 3.524, 0.882], [0.385, -0.055, 2.127], [-0.099, -1.257, 2.599], [-1.907, -5.155, 2.03], [0.356, 0.231, 0.755], [0.67, 3.741, -3.149], [2.002, 1.799, -1.678], [0.852, 1.475, 0.235], [-0.019, 4.099, -3.909], [-0.558, 1.424, -2.943], [-0.22, -0.473, -1.183], [-0.671, -1.921, 0.342]]}

Bonds of each atom but hydrogen, with their lengths:
C1: C19 1.394, H25 1.084, C26 1.391
S3: C14 1.793, C20 1.796, O24 1.489
C5: O10 1.356, C17 1.400, C26 1.392
C6: H9 1.091, O10 1.416, H12 1.091, H18 1.085
O10: C5 1.356, C6 1.416
C13: C14 1.497, H15 1.073, C22 1.302
C14: S3 1.793, C13 1.497, H21 1.091, C22 1.494
C16: H8 1.081, C17 1.379, C19 1.402
C17: C5 1.400, H7 1.080, C16 1.379
C19: C1 1.394, C16 1.402, C22 1.437
C20: H2 1.089, S3 1.796, H4 1.089, H23 1.087
C22: C13 1.302, C14 1.494, C19 1.437
O24: S3 1.489
C26: C1 1.391, C5 1.392, H11 1.078

Double bonds: S3=O24, C13=C22
Aromatic bonds: C1:C19, C1:C26, C5:C17, C5:C26, C16:C17, C16:C19

SMILES: COc1ccc(C2=C[C@@H]2[S@@](C)=O)cc1

Atoms in the order of the SMILES: C6, O10, C5, C26, C1, C19, C22, C13, C14, S3, C20, O24, C16, C17